Computed bond lengths and angles of CC(C)[C@H]1CCCC[C@@H]1c1ccccc1 (isolated molecules, atoms numbered as in the SMILES, hydrogens last):

bond	length (Å)
C1-C2	1.526
C2-C3	1.526
C2-C4	1.539
C4-C5	1.530
C5-C6	1.525
C6-C7	1.523
C7-C8	1.523
C8-C9	1.534
C9-C10	1.509
C10:C11	1.397
C11:C12	1.389
C12:C13	1.392
C13:C14	1.389
C14:C15	1.392
C9-C4	1.541
C15:C10	1.394

angle	value (degrees)
C1-C2-C3	110.2
C1-C2-C4	113.6
C3-C2-C4	111.5
C2-C4-C5	113.6
C2-C4-C9	112.9
C5-C4-C9	109.5
C4-C5-C6	111.8
C5-C6-C7	110.8
C6-C7-C8	110.7
C7-C8-C9	111.9
C8-C9-C10	110.6
C8-C9-C4	110.6
C10-C9-C4	113.0
C9-C10-C11	121.0